**Computed isomers (gas phase, 298.15 K)**

C7H11ClO2S (±0.009 eV)

isomer: relative enthalpy (eV)
- C[S@](=O)[C@@H]1CC[C@H](CCl)C1=O: 0.000
- C[S@](=O)[C@@H]1CC[C@@H](CCl)C1=O: 0.018
- C[S@](=O)[C@H]1CC[C@@H](CCl)C1=O: 0.030
- C[S@](=O)[C@H]1CC[C@H](CCl)C1=O: 0.056

C10H17N (±0.009 eV)

- C=C(C)CN(C)/C=C/C1CC1: 0.000
- C=C(C)CN(C)/C=C\C1CC1: 0.103

C5H5NO5S (±0.02 eV)

- CS(=O)(=O)c1coc(C(=O)O)n1: 0.000
- CS(=O)(=O)c1nc(C(=O)O)co1: 0.072
- CS(=O)(=O)c1cc(C(=O)O)on1: 1.046
- CS(=O)(=O)c1cc(C(=O)O)no1: 1.099
- CS(=O)(=O)c1cocc1[N+](=O)[O-]: 3.461
- CS(=O)(=O)c1ccc([N+](=O)[O-])o1: 3.575

C11H15N (±0.01 eV)

- C=CC[C@H](C=C)C[C@@H](C#N)C=C: 0.000
- C=CC[C@H](C=C)C[C@H](C#N)C=C: 0.035